**Isomers of C60 with a closed shell (machine-learned potential, ±17 kJ/mol), calculated**

| cage | pairs of pentagons that share an edge | roundness (shortest over longest axis) | energy above the lowest C60 cage with a closed shell (kJ/mol) |
| --- | --- | --- | --- |
| C60 no. 810 | 6 | 0.76 | 524 |
| C60 no. 1499 | 6 | 0.73 | 579 |
| C60 no. 1354 | 7 | 0.75 | 686 |
| C60 no. 909 | 8 | 0.75 | 723 |
| C60 no. 1213 | 8 | 0.72 | 764 |
| C60 no. 369 | 8 | 0.65 | 775 |
| C60 no. 654 | 8 | 0.68 | 793 |
| C60 no. 638 | 9 | 0.68 | 841 |
| C60 no. 648 | 8 | 0.62 | 854 |
| C60 no. 185 | 10 | 0.65 | 892 |
| C60 no. 1076 | 10 | 0.72 | 912 |
| C60 no. 231 | 11 | 0.65 | 973 |